Calculated proton affinities (gas phase, 298.15 K, from a machine-learned potential, ±2 kJ/mol):

COS(=O)(=O)c1cccc(C)c1:

| ion formed | atom | proton affinity (kJ/mol) |
| --- | --- | --- |
| COS(=O)(=[OH+])c1cccc(C)c1 | O | 819.0 |
| C[OH+]S(=O)(=O)c1cccc(C)c1 | O | 770.4 |

COS(=O)(=O)c1cccc(C2CC2)c1:

| ion formed | atom | proton affinity (kJ/mol) |
| --- | --- | --- |
| COS(=O)(=[OH+])c1cccc(C2CC2)c1 | O | 820.4 |
| C[OH+]S(=O)(=O)c1cccc(C2CC2)c1 | O | 776.7 |

COS(=O)(=O)c1cccc(C=O)c1:

| ion formed | atom | proton affinity (kJ/mol) |
| --- | --- | --- |
| COS(=O)(=O)c1cccc(C=[OH+])c1 | O | 807.1 |
| COS(=O)(=[OH+])c1cccc(C=O)c1 | O | 792.5 |
| C[OH+]S(=O)(=O)c1cccc(C=O)c1 | O | 747.7 |